**Calculated vibrations (gas phase, harmonic)**

CC(=O)[C@@H]1C(F)(F)N[C@H]2SCC[C@@]12[N+](=O)[O-], C8H10F2N2O3S:

Frequencies (harmonic, cm-1): 64, 66, 77, 96, 138, 148, 164, 171, 181, 242, 274, 295, 306, 316, 340, 396, 415, 487, 500, 524, 545, 601, 612, 664, 693, 705, 754, 761, 805, 866, 880, 896, 914, 952, 991, 997, 1013, 1055, 1070, 1101, 1136, 1146, 1174, 1206, 1214, 1245, 1270, 1285, 1296, 1323, 1356, 1361, 1368, 1400, 1403, 1463, 1472, 1485, 1488, 1499, 1609, 1788, 3044, 3072, 3080, 3119, 3124, 3130, 3134, 3144, 3172, 3597
Zero-point energy: 501 kJ/mol
Entropy at 298.15 K (vibrations below 60 cm^-1 counted as 60): 505.9 J/(mol K)
Rotational constants (GHz): 0.693, 0.515, 0.373

O[C@@H](c1ccccc1)c1cnoc1, C10H9NO2:

Frequencies (harmonic, cm-1): 23, 36, 64, 166, 192, 245, 282, 314, 347, 409, 451, 550, 599, 625, 630, 652, 712, 756, 807, 841, 862, 865, 896, 900, 931, 938, 991, 1010, 1018, 1026, 1047, 1072, 1105, 1141, 1174, 1196, 1202, 1226, 1237, 1272, 1306, 1347, 1372, 1392, 1427, 1484, 1492, 1531, 1636, 1653, 1663, 3001, 3170, 3183, 3191, 3200, 3210, 3245, 3292, 3836
Zero-point energy: 451 kJ/mol
Entropy at 298.15 K (vibrations below 60 cm^-1 counted as 60): 430.6 J/(mol K)
Rotational constants (GHz): 1.672, 0.498, 0.459